Tautomers (calculated, gas phase, 298.15 K, machine-learned potential, ±0.014 eV)

tautomer A: tautomer B | ΔH (A to B) (eV) | ΔG (A to B) (eV)
Nc1coc(N)n1: N=c1[nH]c(N)co1 | 0.628 | 0.631
Nc1coc(O)n1: Nc1coc(=O)[nH]1 | -0.325 | -0.332
Nc1coc(S)n1: Nc1coc(=S)[nH]1 | 0.002 | 0.018
Nc1nc(-c2ccccc2)co1: N=c1[nH]c(-c2ccccc2)co1 | 0.446 | 0.441